Bond strengths of O=C(CCO)OCC1CC1 (calculated, isolated molecules, 298.15 K, from a machine-learned potential, ±0.5 kcal/mol):

bond	radicals formed	bond dissociation enthalpy (kcal/mol)
C-C	[CH2]C(=O)OCC1CC1 + [CH2]O	85.4
C-O	[O]C(=O)CCO + [CH2]C1CC1	88.8
C-H	O=C(C[CH]O)OCC1CC1 + hydrogen atom ([H])	94.7
C-C	O=[C]OCC1CC1 + [CH2]CO	95.6
C-H	O=C([CH]CO)OCC1CC1 + hydrogen atom ([H])	96.2
C-O	[CH2]CC(=O)OCC1CC1 + hydroxyl radical ([OH])	96.4
C-H	O=C(CCO)O[CH]C1CC1 + hydrogen atom ([H])	97.1
C-C	[CH2]OC(=O)CCO + [CH]1CC1	99.1
C-O	O=[C]CCO + [O]CC1CC1	101.0
C-H	O=C(CCO)OC[C]1CC1 + hydrogen atom ([H])	107.3
O-H	[O]CCC(=O)OCC1CC1 + hydrogen atom ([H])	107.7
C-H	O=C(CCO)OCC1[CH]C1 + hydrogen atom ([H])	109.2